# Bonds broken and formed (computed, isolated molecules, 298.15 K, bond dissociation enthalpies in kcal/mol, machine-learned potential, ±0.5 kcal/mol)

CC#CC(=O)CCC=O + F (hydrogen fluoride) -> CC#CF + O=CCCC=O
Broken: C-C in CC#CC(=O)CCC=O 117.0, F-H in F (hydrogen fluoride) 136.3
Formed: C-F in CC#CF 128.6, C-H in O=CCCC=O 90.2
ΔH = 253.3 - 218.8 = 34.5 kcal/mol